Proton affinities (computed, isolated molecules, 298.15 K, machine-learned potential, ±0.5 kcal/mol):

C#Cc1ccc2nc(C(C)(C)C)[nH]c2c1:

| ion formed | atom | proton affinity (kcal/mol) |
| --- | --- | --- |
| C#Cc1ccc2[nH+]c(C(C)(C)C)[nH]c2c1 | N | 233.1 |

CS(=O)(=O)CC#CCCc1ccccc1:

| ion formed | atom | proton affinity (kcal/mol) |
| --- | --- | --- |
| CS(=O)(=[OH+])CC#CCCc1ccccc1 | O | 202.1 |

CSCC=CC(=O)C[N+](=O)[O-]:

| ion formed | atom | proton affinity (kcal/mol) |
| --- | --- | --- |
| C[SH+]CC=CC(=O)C[N+](=O)[O-] | S | 201.3 |

CSCC(=O)CP(=O)(O)O:

| ion formed | atom | proton affinity (kcal/mol) |
| --- | --- | --- |
| CSCC(=O)CP(O)(O)=[OH+] | O | 212.3 |
| CSCC(=[OH+])CP(=O)(O)O | O | 209.0 |
| C[SH+]CC(=O)CP(=O)(O)O | S | 203.7 |

NCSC(=O)CBr:

| ion formed | atom | proton affinity (kcal/mol) |
| --- | --- | --- |
| [NH3+]CSC(=O)CBr | N | 214.5 |

N#CCCC(CCN)c1ccccc1:

| ion formed | atom | proton affinity (kcal/mol) |
| --- | --- | --- |
| N#CCCC(CC[NH3+])c1ccccc1 | N | 229.4 |
| [NH+]#CCCC(CCN)c1ccccc1 | N | 202.0 |

O=C(O)C1NCC1Cl:

| ion formed | atom | proton affinity (kcal/mol) |
| --- | --- | --- |
| O=C(O)C1[NH2+]CC1Cl | N | 216.5 |

O=CCC(CC1CO1)c1ccc([N+](=O)[O-])cc1:

| ion formed | atom | proton affinity (kcal/mol) |
| --- | --- | --- |
| O=CCC(CC1C[OH+]1)c1ccc([N+](=O)[O-])cc1 | O | 205.6 |

O=CCC=NCC=O:

| ion formed | atom | proton affinity (kcal/mol) |
| --- | --- | --- |
| O=CCC=[NH+]CC=O | N | 222.4 |
| O=CCC=NCC=[OH+] | O | 205.4 |